Computed enthalpies of isomers (gas phase, 298.15 K):

C22H28N2 (±0.015 eV):

| isomer | enthalpy above the lowest of these (eV) |
| --- | --- |
| c1ccc2c(c1)CC[C@@H]1CC[C@H](CCC[C@@H]3Cc4cn[nH]c4C3)[C@@H]21 | 0.142 |
| c1ccc2c(c1)CC[C@@H]1CC[C@H](CCC[C@@H]3Cc4cn[nH]c4C3)[C@H]21 | 0.083 |
| c1ccc2c(c1)CC[C@@H]1CC[C@@H](CCC[C@@H]3Cc4cn[nH]c4C3)[C@@H]21 | 0.165 |
| c1ccc2c(c1)CC[C@@H]1CC[C@@H](CCC[C@H]3Cc4cn[nH]c4C3)[C@H]21 | 0.000 |

C8H9F2P (±0.02 eV):

| isomer | enthalpy above the lowest of these (eV) |
| --- | --- |
| FC(F)[P@@H]Cc1ccccc1 | 0.000 |
| FC[P@@H]Cc1ccc(F)cc1 | 0.133 |

C7H9N (±0.016 eV):

| isomer | enthalpy above the lowest of these (eV) |
| --- | --- |
| CC#C/C=C\C=C\N | 2.451 |
| Cc1cccnc1C | 0.000 |
| N#C/C=C\C1CCC1 | 1.647 |
| C#C/C(=C\N)C1CC1 | 3.022 |
| CCC=C=CCC#N | 2.006 |
| C=C(C#CC)/C=C/N | 2.519 |
| C=C(/C=C/C#N)CC | 1.245 |
| C#CC[C@@H](C#N)CC | 2.002 |
| Cc1ccncc1C | 0.037 |
| C#C[C@@H]1C[N@@]1CC=C | 3.924 |
| 2-ethylpyridine, CCc1ccccn1 | 0.121 |
| CCCC#CCC#N | 2.058 |

C8H12N2O (±0.009 eV):

| isomer | enthalpy above the lowest of these (eV) |
| --- | --- |
| C#CC/C=C/N(C)CC(N)=O | 0.000 |
| C#CC/C=C\N(C)CC(N)=O | 0.153 |

C8H16N2O2 (±0.02 eV):

| isomer | enthalpy above the lowest of these (eV) |
| --- | --- |
| CC(=O)CN(C)C(=O)CN(C)C | 1.406 |
| CCCN(C)C(=O)CNC(C)=O | 0.248 |
| CC(C)CC(=O)N(C)CC(N)=O | 0.041 |
| CC(C)CN(C)C(=O)CC(N)=O | 0.000 |
| CCCC(=O)N(C)CNC(C)=O | 0.172 |
| CC(=O)CC(=O)N(C)CN(C)C | 1.319 |

C5H10BF2NO3 (±0.01 eV):

| isomer | enthalpy above the lowest of these (eV) |
| --- | --- |
| N[C@@]1(B(O)O)CO[C@H](C(F)F)C1 | 0.273 |
| N[C@@]1(B(O)O)CO[C@@H](C(F)F)C1 | 0.000 |

C20H24N4 (±0.015 eV):

| isomer | enthalpy above the lowest of these (eV) |
| --- | --- |
| C[C@@H]1CCC[C@@H](CCCc2cccc3c2nnc2ccnnc23)C1 | 0.091 |
| C[C@@H]1CCC[C@H](CCCc2cccc3c2nnc2ccnnc23)C1 | 0.000 |

C7H11FN2O (±0.02 eV):

| isomer | enthalpy above the lowest of these (eV) |
| --- | --- |
| C#CC[C@@H](N)C(=O)NCCF | 1.123 |
| CN1C[C@@](C)(C#N)O[C@]1(C)F | 0.000 |
| CCOc1cc(F)cn1CN | 0.838 |
| C#CCCNC(=O)[C@@H](N)CF | 1.147 |
| CC#C[C@@H](N)C(=O)NCCF | 1.163 |